## Isomers (calculated, gas phase, 298.15 K)

### C13H13NOS2 (±3 kJ/mol)

{"isomer": "O=C(Nc1csc2ccccc12)[C@@H]1CCSC1", "enthalpy_above_the_lowest_of_these_kj_per_mol": 0}
{"isomer": "Nc1ccc(COC(=S)Cc2cccs2)cc1", "enthalpy_above_the_lowest_of_these_kj_per_mol": 113}
{"isomer": "c1ccc(OCSSCc2ccncc2)cc1", "enthalpy_above_the_lowest_of_these_kj_per_mol": 107}

### C12H19N3O4 (±1.2 kJ/mol)

{"isomer": "CO[C@@]1(C)CC[C@@H]([C@H](C)Oc2nc(C(C)=O)no2)N1", "enthalpy_above_the_lowest_of_these_kj_per_mol": 3}
{"isomer": "CO[C@@]1(C)CC[C@H]([C@@H](C)Oc2nc(C(C)=O)no2)N1", "enthalpy_above_the_lowest_of_these_kj_per_mol": 4}
{"isomer": "CO[C@@]1(C)CC[C@@H]([C@@H](C)Oc2nc(C(C)=O)no2)N1", "enthalpy_above_the_lowest_of_these_kj_per_mol": 0}
{"isomer": "CO[C@@]1(C)CC[C@H]([C@H](C)Oc2nc(C(C)=O)no2)N1", "enthalpy_above_the_lowest_of_these_kj_per_mol": 4}

### C12H20N4O3 (±3 kJ/mol)

{"isomer": "CO[C@@H]1CCO[C@@H]([C@@H](C/C=N\\O)c2nnc[nH]2)CC1", "enthalpy_above_the_lowest_of_these_kj_per_mol": 230}
{"isomer": "CN[C@@H]1C[C@H](NC(=O)[C@@H]2CC[C@@H](C#N)O[C@@H]2N)CO1", "enthalpy_above_the_lowest_of_these_kj_per_mol": 9}
{"isomer": "OCCc1cc([C@@H](C/C=N/O)O[C@H]2CCNN2)c[nH]1", "enthalpy_above_the_lowest_of_these_kj_per_mol": 276}
{"isomer": "CO[C@@]1(C)COCCCC[C@@H]1C(=O)Cc1nn[nH]n1", "enthalpy_above_the_lowest_of_these_kj_per_mol": 188}
{"isomer": "CC(C)(C)[C@@H]1[C@@H](C=O)[C@H](CO)C[C@H]1Oc1nn[nH]n1", "enthalpy_above_the_lowest_of_these_kj_per_mol": 127}
{"isomer": "CC(C)[C@@H]1COCO[C@H]1N(C)c1nc2c(o1)NCN2", "enthalpy_above_the_lowest_of_these_kj_per_mol": 191}
{"isomer": "CCN1COC[C@@H]2CC[C@H](Oc3nnno3)C[C@H]2C1", "enthalpy_above_the_lowest_of_these_kj_per_mol": 235}
{"isomer": "C[C@@H]1[C@@H](C(=O)Nc2ncc[nH]2)OC[C@]1(CO)N(C)C", "enthalpy_above_the_lowest_of_these_kj_per_mol": 0}

### C8H11NOS (±0.9 kJ/mol)

{"isomer": "CS[C@@H]1CCC(=O)[C@H](C#N)C1", "enthalpy_above_the_lowest_of_these_kj_per_mol": 4}
{"isomer": "CS[C@@H]1CCC(=O)[C@@H](C#N)C1", "enthalpy_above_the_lowest_of_these_kj_per_mol": 0}

### C3H6BrFO2 (±0.7 kJ/mol)

{"isomer": "O[C@H](CBr)[C@@H](O)F", "enthalpy_above_the_lowest_of_these_kj_per_mol": 0}
{"isomer": "O[C@@H](F)[C@@H](O)CBr", "enthalpy_above_the_lowest_of_these_kj_per_mol": 0}

### C4H6BF2NO3 (±0.9 kJ/mol)

{"isomer": "O=C(CB(O)O)/N=C\\C(F)F", "enthalpy_above_the_lowest_of_these_kj_per_mol": 7}
{"isomer": "O=C(CB(O)O)/N=C/C(F)F", "enthalpy_above_the_lowest_of_these_kj_per_mol": 0}

### C11H12 (±0.9 kJ/mol)

{"isomer": "C=CC/C=C\\c1ccccc1", "enthalpy_above_the_lowest_of_these_kj_per_mol": 5}
{"isomer": "C=CC/C=C/c1ccccc1", "enthalpy_above_the_lowest_of_these_kj_per_mol": 0}

### C9H18N2 (±0.9 kJ/mol)

{"isomer": "NC[C@@H]1CCN[C@@H]2CCC[C@H]12", "enthalpy_above_the_lowest_of_these_kj_per_mol": 0}
{"isomer": "NC[C@@H]1CCN[C@H]2CCC[C@@H]12", "enthalpy_above_the_lowest_of_these_kj_per_mol": 6}
{"isomer": "NC[C@@H]1CCN[C@@H]2CCC[C@@H]12", "enthalpy_above_the_lowest_of_these_kj_per_mol": 3}
{"isomer": "NC[C@@H]1CCN[C@H]2CCC[C@H]12", "enthalpy_above_the_lowest_of_these_kj_per_mol": 16}